A relaxed molecule, computed positions (Å). Atoms in no particular order

Positions:
C1 1.129 -1.721 -0.538
H2 -0.716 1.963 2.577
H3 1.979 0.191 -0.732
C4 1.739 -2.529 -1.651
H5 0.651 -0.075 -1.837
H6 -1.841 0.624 2.399
H7 -2.461 2.258 2.735
H8 0.210 0.206 1.203
C9 -1.816 1.980 0.733
H10 -1.080 1.527 -1.253
C11 -0.909 1.290 -0.210
O12 -2.639 2.767 0.306
C13 -1.703 1.688 2.208
H14 2.620 -2.030 -2.051
C15 0.971 -0.233 -0.806
C16 0.057 0.444 0.158
H17 1.995 -3.521 -1.293
O18 0.795 -2.216 0.515
H19 1.016 -2.612 -2.463

Bonds of each atom but hydrogen, with their lengths:
C1: C4 1.505, C15 1.520, O18 1.211
C4: C1 1.505, H14 1.089, H17 1.085, H19 1.090
C9: C11 1.479, O12 1.216, C13 1.508
C11: C9 1.479, H10 1.083, C16 1.336
O12: C9 1.216
C13: H2 1.089, H6 1.090, H7 1.085, C9 1.508
C15: C1 1.520, H3 1.096, H5 1.091, C16 1.491
C16: H8 1.083, C11 1.336, C15 1.491
O18: C1 1.211

Double bonds: C1=O18, C9=O12, C11=C16

SMILES: CC(=O)/C=C/CC(C)=O

Atoms in the order of the SMILES: C13, C9, O12, C11, C16, C15, C1, C4, O18